## Computed enthalpies of isomers (gas phase, 298.15 K)

### C4H3BrN2S (±0.4 kcal/mol)

isomer         relative enthalpy (kcal/mol)
Sc1nccc(Br)n1  0.0
Sc1ccnc(Br)n1  0.8
Sc1ncc(Br)cn1  2.6
Sc1cnc(Br)nc1  5.9
Sc1cnc(Br)cn1  6.5
Sc1ccc(Br)nn1  24.6

### C9H10ClNO (±0.2 kcal/mol)

isomer                  relative enthalpy (kcal/mol)
Nc1ccc(/C=C(\O)CCl)cc1  0.0
Nc1ccc(/C=C(/O)CCl)cc1  2.1

### C7H9N3O (±0.5 kcal/mol)

isomer                    relative enthalpy (kcal/mol)
O=C[C@@H]1CCCc2n[nH]nc21  0.0
c1nnc2c(n1)CCCCO2         12.7
CN/C(=N\O)c1cccnc1        19.8
C=COc1nnccc1NC            25.0
NNc1ccccc1/C=N/O          35.0
C#C[C@@H](N)c1noc(CC)n1   45.7

### C8H13N5OSi (±0.7 kcal/mol)

isomer                           relative enthalpy (kcal/mol)
C[Si](C)(CC#N)CC(=O)Cc1nn[nH]n1  0.0
C[Si](C)(C)c1cc(Nc2cnon2)[nH]n1  40.0

### C5H10O2S (±0.18 kcal/mol)

isomer         relative enthalpy (kcal/mol)
OCC/C=C(\O)CS  0.0
OCC/C=C(/O)CS  2.5

### C8H11N3O (±0.5 kcal/mol)

isomer                 relative enthalpy (kcal/mol)
CC(=O)c1ncc(N(C)C)cn1  0.0
CC(C)(C)c1nncnc1C=O    19.7
Cc1cc(NN)ccc1/C=N/O    37.5